Calculated enthalpies of isomers (gas phase, 298.15 K, ±0.2 kcal/mol)

C9H12O3

| isomer | enthalpy above the lowest of these (kcal/mol) |
| --- | --- |
| O=C(O)[C@H]1CC[C@H](C2CC2)C1=O | 0.0 |
| O=C(O)[C@H]1CC[C@@H](C2CC2)C1=O | 0.5 |

C6H6OS

| isomer | enthalpy above the lowest of these (kcal/mol) |
| --- | --- |
| S/C=C/c1ccco1 | 0.0 |
| S/C=C\c1ccco1 | 0.1 |